# Proton affinities (computed, gas phase, 298.15 K, ±2 kJ/mol)

## CC(=O)NNC(=S)N[Si](C)(C)C

{"ion_formed": "CC(=O)NNC(=[SH+])N[Si](C)(C)C", "atom": "S", "proton_affinity_kj_per_mol": 929.2}
{"ion_formed": "CC(=[OH+])NNC(=S)N[Si](C)(C)C", "atom": "O", "proton_affinity_kj_per_mol": 896.6}

## CC(=O)NNC(N)=S

{"ion_formed": "CC(=O)NNC(N)=[SH+]", "atom": "S", "proton_affinity_kj_per_mol": 900.3}
{"ion_formed": "CC(=[OH+])NNC(N)=S", "atom": "O", "proton_affinity_kj_per_mol": 879.3}

## CC(=O)ONC(=S)Nc1ccc([N+](=O)[O-])cc1

{"ion_formed": "CC(=O)ONC(=[SH+])Nc1ccc([N+](=O)[O-])cc1", "atom": "S", "proton_affinity_kj_per_mol": 888.8}
{"ion_formed": "CC(=[OH+])ONC(=S)Nc1ccc([N+](=O)[O-])cc1", "atom": "O", "proton_affinity_kj_per_mol": 812.5}